**Calculated electron affinities of radicals (isolated molecules, 298.15 K, machine-learned potential, ±0.03 eV)**

{"radical": "COC(=O)CCCOS([O])(=O)=O", "anion": "COC(=O)CCCOS(=O)(=O)[O-]", "electron_affinity_ev": 4.840}
{"radical": "[CH2]C(=O)OC1CCN(Cc2ccccc2)C1", "anion": "[CH2-]C(=O)OC1CCN(Cc2ccccc2)C1", "electron_affinity_ev": 1.894}
{"radical": "CSC1(C([O])=O)CNC(N(C)CC2CCCCC2)C1", "anion": "CSC1(C(=O)[O-])CNC(N(C)CC2CCCCC2)C1", "electron_affinity_ev": 3.850}
{"radical": "[O]Cc1c[nH]c2cc(F)ccc12", "anion": "[O-]Cc1c[nH]c2cc(F)ccc12", "electron_affinity_ev": 2.129}
{"radical": "OCC1=C[N]c2cc(F)ccc21", "anion": "OCc1c[n-]c2cc(F)ccc12", "electron_affinity_ev": 2.784}
{"radical": "[CH2]C(=O)Nc1c[nH]c2cc(C#N)ccc12", "anion": "[CH2-]C(=O)Nc1c[nH]c2cc(C#N)ccc12", "electron_affinity_ev": 2.074}
{"radical": "CC(=O)[N]c1c[nH]c2cc(C#N)ccc12", "anion": "CC(=O)[N-]c1c[nH]c2cc(C#N)ccc12", "electron_affinity_ev": 2.766}
{"radical": "CC(=O)NC1=C[N]c2cc(C#N)ccc21", "anion": "CC(=O)Nc1c[n-]c2cc(C#N)ccc12", "electron_affinity_ev": 3.115}
{"radical": "[C]#Cc1cccc(NC(=O)Nc2cc(F)c(C=O)nc2CC)c1", "anion": "[C-]#Cc1cccc(NC(=O)Nc2cc(F)c(C=O)nc2CC)c1", "electron_affinity_ev": 3.939}
{"radical": "C#Cc1cccc([N]C(=O)Nc2cc(F)c(C=O)nc2CC)c1", "anion": "C#Cc1cccc([N-]C(=O)Nc2cc(F)c(C=O)nc2CC)c1", "electron_affinity_ev": 3.531}
{"radical": "C#Cc1cccc(NC(=O)[N]c2cc(F)c(C=O)nc2CC)c1", "anion": "C#Cc1cccc(NC(=O)[N-]c2cc(F)c(C=O)nc2CC)c1", "electron_affinity_ev": 3.718}